# Electron affinities of radicals, calculated (isolated molecules, 298.15 K, ±0.5 kcal/mol)

{"radical": "CN(C)C1=NN=C[N]1", "anion": "CN(C)c1nnc[n-]1", "electron_affinity_kcal_per_mol": 55.9}
{"radical": "CN(C)C1=NN=N[N]1", "anion": "CN(C)c1nnn[n-]1", "electron_affinity_kcal_per_mol": 69.0}